# Electron affinities of radicals, computed (gas phase, 298.15 K, machine-learned potential, ±0.5 kcal/mol)

radical	anion	electron affinity (kcal/mol)
[CH2]C(=O)CC(=O)C(=O)CN	[CH2-]C(=O)CC(=O)C(=O)CN	61.8
CC(=O)[CH]C(=O)C(=O)CN	CC(=O)[CH-]C(=O)C(=O)CN	76.6
CC(=O)CC(=O)C(=O)[CH]N	CC(=O)CC(=O)C(=O)[CH-]N	42.6
CC(=O)CC(=O)C(=O)C[NH]	CC(=O)CC(=O)C(=O)C[NH-]	37.8
[CH2]C(=O)CC(=O)C(=O)O	[CH2-]C(=O)CC(=O)C(=O)O	57.8
CC(=O)[CH]C(=O)C(=O)O	CC(=O)[CH-]C(=O)C(=O)O	85.2
[CH2]C(=O)CC(=O)C(=O)c1ccc(C)cc1	[CH2-]C(=O)CC(=O)C(=O)c1ccc(C)cc1	58.0
CC(=O)[CH]C(=O)C(=O)c1ccc(C)cc1	CC(=O)[CH-]C(=O)C(=O)c1ccc(C)cc1	73.8
[CH2]C(=O)CC(=O)C=O	[CH2-]C(=O)CC(=O)C=O	59.1
CC(=O)[CH]C(=O)C=O	CC(=O)[CH-]C(=O)C=O	76.1
[CH2]C(=O)NC(=O)C(=O)Cl	[CH2-]C(=O)NC(=O)C(=O)Cl	59.3
CC(=O)[N]C(=O)C(=O)Cl	CC(=O)[N-]C(=O)C(=O)Cl	102.2
[CH2]C(=O)NC(=O)C(=O)c1ccc(N)cc1	[CH2-]C(=O)NC(=O)C(=O)c1ccc(N)cc1	54.2
CC(=O)[N]C(=O)C(=O)c1ccc(N)cc1	CC(=O)[N-]C(=O)C(=O)c1ccc(N)cc1	83.6
CC(=O)NC(=O)C(=O)c1ccc([NH])cc1	CC(=O)NC(=O)C(=O)c1ccc([NH-])cc1	68.9
[CH2]C(=O)OC(=O)C(=O)C1CCC1	[CH2-]C(=O)OC(=O)C(=O)C1CCC1	64.9
[CH2]C(=O)OC(=O)C(=O)c1ccc(C#N)cc1	[CH2-]C(=O)OC(=O)C(=O)c1ccc(C#N)cc1	72.7
CC(C)(C)C(=O)C(=O)[C]1CC1	CC(C)(C)C(=O)C(=O)[C-]1CC1	51.5